**Computed bond strengths (isolated molecules, 298.15 K, some bonds left out, from a machine-learned potential, ±2 kJ/mol)**

C#CCC=NC(=O)CCF

{"bond": "C-C", "radicals_formed": "[C]#C + [CH2]C=NC(=O)CCF", "bond_dissociation_enthalpy_kj_per_mol": 469}
{"bond": "C-C", "radicals_formed": "C#C[CH2] + [CH]=NC(=O)CCF", "bond_dissociation_enthalpy_kj_per_mol": 336}
{"bond": "C-N", "radicals_formed": "C#CCC=[N] + O=[C]CCF", "bond_dissociation_enthalpy_kj_per_mol": 325}
{"bond": "C-C", "radicals_formed": "C#CCC=N[C]=O + [CH2]CF", "bond_dissociation_enthalpy_kj_per_mol": 306}
{"bond": "C-C", "radicals_formed": "C#CCC=NC([CH2])=O + [CH2]F", "bond_dissociation_enthalpy_kj_per_mol": 361}
{"bond": "C-F", "radicals_formed": "C#CCC=NC(=O)C[CH2] + [F] (fluorine atom)", "bond_dissociation_enthalpy_kj_per_mol": 469}
{"bond": "C-H", "radicals_formed": "[C]#CCC=NC(=O)CCF + [H] (hydrogen atom)", "bond_dissociation_enthalpy_kj_per_mol": 559}
{"bond": "C-H", "radicals_formed": "C#C[CH]C=NC(=O)CCF + [H] (hydrogen atom)", "bond_dissociation_enthalpy_kj_per_mol": 341}
{"bond": "C-H", "radicals_formed": "C#CC[C]=NC(=O)CCF + [H] (hydrogen atom)", "bond_dissociation_enthalpy_kj_per_mol": 418}
{"bond": "C-H", "radicals_formed": "C#CCC=NC(=O)[CH]CF + [H] (hydrogen atom)", "bond_dissociation_enthalpy_kj_per_mol": 394}
{"bond": "C-H", "radicals_formed": "C#CCC=NC(=O)C[CH]F + [H] (hydrogen atom)", "bond_dissociation_enthalpy_kj_per_mol": 420}

NC(C=O)C(=O)OCC(F)(F)F

{"bond": "C-N", "radicals_formed": "[NH2] (amino radical) + O=C[CH]C(=O)OCC(F)(F)F", "bond_dissociation_enthalpy_kj_per_mol": 326}
{"bond": "C-C", "radicals_formed": "N[CH]C(=O)OCC(F)(F)F + [CH]=O (formyl radical)", "bond_dissociation_enthalpy_kj_per_mol": 258}
{"bond": "C-C", "radicals_formed": "N[CH]C=O + O=[C]OCC(F)(F)F", "bond_dissociation_enthalpy_kj_per_mol": 284}
{"bond": "C-O", "radicals_formed": "NC([C]=O)C=O + [O]CC(F)(F)F", "bond_dissociation_enthalpy_kj_per_mol": 416}
{"bond": "C-C", "radicals_formed": "[CH2]OC(=O)C(N)C=O + F[C](F)F", "bond_dissociation_enthalpy_kj_per_mol": 402}
{"bond": "C-F", "radicals_formed": "NC(C=O)C(=O)OC[C](F)F + [F] (fluorine atom)", "bond_dissociation_enthalpy_kj_per_mol": 530}
{"bond": "N-H", "radicals_formed": "[NH]C(C=O)C(=O)OCC(F)(F)F + [H] (hydrogen atom)", "bond_dissociation_enthalpy_kj_per_mol": 436}
{"bond": "C-H", "radicals_formed": "N[C](C=O)C(=O)OCC(F)(F)F + [H] (hydrogen atom)", "bond_dissociation_enthalpy_kj_per_mol": 286}
{"bond": "C-H", "radicals_formed": "NC([C]=O)C(=O)OCC(F)(F)F + [H] (hydrogen atom)", "bond_dissociation_enthalpy_kj_per_mol": 385}
{"bond": "C-H", "radicals_formed": "NC(C=O)C(=O)O[CH]C(F)(F)F + [H] (hydrogen atom)", "bond_dissociation_enthalpy_kj_per_mol": 421}